Geometry, computed (gas phase, Å, at the energy minimum)

23
C7H14OS
H 0.253 -0.177 1.696
H 2.186 -0.714 0.052
H -1.674 -1.713 1.723
H 0.689 0.715 -2.174
H 1.160 -1.709 -2.876
H 2.338 1.040 -1.664
H -0.906 1.899 1.042
C -1.775 -0.685 1.360
H 0.733 2.687 -0.677
H -2.503 -0.682 0.541
C 0.104 -1.160 -0.206
H -1.265 1.218 -0.539
H -3.046 -0.131 2.730
O -2.198 0.176 2.409
C -0.439 -0.193 0.846
C 1.448 -0.695 -0.755
H 1.527 1.750 0.574
H 0.203 -2.165 0.206
C -0.533 1.218 0.277
H -0.607 -1.223 -1.038
C 0.816 1.685 -0.255
C 1.358 0.723 -1.307
S 2.131 -1.864 -1.967
SMILES: OC[C@@H]1CCC[C@H](S)C1

32
C13H18O
C -0.143 -1.417 1.023
O 1.779 3.232 -2.619
H 0.660 -3.172 0.095
H -0.945 0.150 2.260
H -0.069 -3.506 4.302
H -0.624 2.359 -2.804
H -2.228 -1.044 -0.711
H 0.423 1.256 0.642
C 0.345 -3.485 2.194
C -0.554 -1.615 3.404
C -0.091 -2.927 3.390
H 2.686 2.257 -1.026
H 0.706 -4.503 2.171
C 1.696 2.590 -1.353
H 1.168 0.757 -2.271
H -1.261 -0.033 -2.751
C -1.581 -0.169 -0.631
C 0.318 -2.733 1.023
H -0.898 -1.173 4.329
H -1.013 2.521 -1.098
H -2.593 0.950 -2.174
C 0.762 0.605 -0.172
C -0.644 1.821 -1.857
H 0.205 -1.257 -1.055
C 0.771 1.398 -1.476
H 1.773 0.279 0.084
H 2.365 3.985 -2.539
H 1.302 3.279 -0.597
H -1.988 0.453 0.172
C -0.166 -0.611 -0.251
C -1.581 0.622 -1.934
C -0.580 -0.869 2.232
SMILES: OC[C@@H]1CCC[C@H](c2ccccc2)C1

20
C6H12O2
C -0.449 -0.199 1.106
H -1.542 1.653 1.283
H 0.616 2.215 0.214
H 1.945 0.009 -0.245
C -1.144 1.015 0.494
H -1.147 -0.773 1.716
O 0.888 -2.171 0.541
C 0.412 0.901 -1.475
H -0.707 2.642 -0.858
H 1.122 1.458 -2.086
H -1.999 0.679 -0.101
C -0.189 1.799 -0.399
C 1.102 -0.315 -0.861
H 1.494 -0.975 -1.634
H 0.371 0.130 1.751
O -0.053 -3.076 1.178
H 0.206 -2.971 2.100
H -0.383 0.561 -2.144
C 0.131 -1.084 0.017
H -0.676 -1.496 -0.597
SMILES: OOC1CCCCC1